Computed conformers (gas phase, atoms numbered as in the SMILES, hydrogens last, ±0.1 kcal/mol):

**C=C[C@H](N/C=C/C)c1cccs1**

conformer,shape,relative energy (kcal/mol)
1,C1-C2-C3-N4 128°; C2-C3-N4-C5 171°; C3-N4-C5-C6 -12°; C2-C3-C8-C9 -92°,0.00
2,C1-C2-C3-N4 11°; C2-C3-N4-C5 176°; C3-N4-C5-C6 -139°; C2-C3-C8-C9 -106°,0.81
3,C1-C2-C3-N4 -10°; C2-C3-N4-C5 170°; C3-N4-C5-C6 -16°; C2-C3-C8-C9 -117°,0.82
4,C1-C2-C3-N4 -121°; C2-C3-N4-C5 170°; C3-N4-C5-C6 -141°; C2-C3-C8-C9 89°,0.91
5,C1-C2-C3-N4 -123°; C2-C3-N4-C5 67°; C3-N4-C5-C6 140°; C2-C3-C8-C9 82°,0.99

**C=C[C@H](N/C=C\C)c1cccs1**

conformer,shape,relative energy (kcal/mol)
1,C1-C2-C3-N4 -6°; C2-C3-N4-C5 167°; C3-N4-C5-C6 140°; C2-C3-C8-C9 -133°,0.00
2,C1-C2-C3-N4 -122°; C2-C3-N4-C5 66°; C3-N4-C5-C6 146°; C2-C3-C8-C9 84°,0.31
3,C1-C2-C3-N4 -120°; C2-C3-N4-C5 173°; C3-N4-C5-C6 -145°; C2-C3-C8-C9 85°,0.32
4,C1-C2-C3-N4 -124°; C2-C3-N4-C5 67°; C3-N4-C5-C6 148°; C2-C3-C8-C9 82°,0.54
5,C1-C2-C3-N4 -122°; C2-C3-N4-C5 -59°; C3-N4-C5-C6 144°; C2-C3-C8-C9 154°,0.84

**CP(C)C(F)(F)[C@H]1C[C@H](CCCc2ccc(F)cc2)NCN1**

conformer,shape,relative energy (kcal/mol)
1,C1-P2-C4-F5 63°; P2-C4-C7-C8 179°; C8-C9-C10-C11 56°; C9-C10-C11-C12 55°; C10-C11-C12-C13 57°; C4 on C7 axial; C10 on C9 equatorial,0.00
2,C1-P2-C4-F5 175°; P2-C4-C7-C8 -163°; C8-C9-C10-C11 -69°; C9-C10-C11-C12 175°; C10-C11-C12-C13 61°; C4 on C7 axial; C10 on C9 equatorial,2.28
3,C1-P2-C4-F5 -151°; P2-C4-C7-C8 173°; C8-C9-C10-C11 170°; C9-C10-C11-C12 172°; C10-C11-C12-C13 -63°,3.16
4,C1-P2-C4-F5 67°; P2-C4-C7-C8 -173°; C8-C9-C10-C11 58°; C9-C10-C11-C12 77°; C10-C11-C12-C13 -65°,3.89
5,C1-P2-C4-F5 150°; P2-C4-C7-C8 -74°; C8-C9-C10-C11 -178°; C9-C10-C11-C12 -56°; C10-C11-C12-C13 -170°; C4 on C7 axial; C10 on C9 equatorial,4.43

**CP(C)C(F)(F)[C@H]1C[C@@H](CCCc2ccc(F)cc2)NCN1**

conformer,shape,relative energy (kcal/mol)
1,C1-P2-C4-F5 -64°; P2-C4-C7-C8 -60°; C8-C9-C10-C11 -59°; C9-C10-C11-C12 -179°; C10-C11-C12-C13 -65°,0.00
2,C1-P2-C4-F5 -50°; P2-C4-C7-C8 179°; C8-C9-C10-C11 178°; C9-C10-C11-C12 54°; C10-C11-C12-C13 56°,1.49
3,C1-P2-C4-F5 -36°; P2-C4-C7-C8 -171°; C8-C9-C10-C11 57°; C9-C10-C11-C12 167°; C10-C11-C12-C13 -63°,1.84
4,C1-P2-C4-F5 156°; P2-C4-C7-C8 -73°; C8-C9-C10-C11 58°; C9-C10-C11-C12 -91°; C10-C11-C12-C13 -60°; C4 on C7 equatorial; C10 on C9 equatorial,2.34
5,C1-P2-C4-F5 157°; P2-C4-C7-C8 66°; C8-C9-C10-C11 47°; C9-C10-C11-C12 79°; C10-C11-C12-C13 -79°; C4 on C7 equatorial; C10 on C9 equatorial,3.33

**C#CCS(=O)(=O)NCC(=O)O**

conformer,shape,relative energy (kcal/mol)
1,C2-C3-S4-O5 -177°; C3-S4-N7-C8 -67°; S4-N7-C8-C9 98°; N7-C8-C9-O10 7°; C8-C9-O11-H18 -178°,0.00
2,C2-C3-S4-O5 169°; C3-S4-N7-C8 -100°; S4-N7-C8-C9 -135°; N7-C8-C9-O10 1°; C8-C9-O11-H18 180°,0.57
3,C2-C3-S4-O5 57°; C3-S4-N7-C8 -90°; S4-N7-C8-C9 84°; N7-C8-C9-O10 -7°; C8-C9-O11-H18 178°,0.79
4,C2-C3-S4-O5 -175°; C3-S4-N7-C8 -110°; S4-N7-C8-C9 78°; N7-C8-C9-O10 -1°; C8-C9-O11-H18 179°,1.40
5,C2-C3-S4-O5 171°; C3-S4-N7-C8 -104°; S4-N7-C8-C9 -73°; N7-C8-C9-O10 163°; C8-C9-O11-H18 -180°,2.28

**CO[C@H]1C=CCC[C@H]1Cl**

conformer,shape,relative energy (kcal/mol)
1,C1-O2-C3-C4 175°,0.00
2,C1-O2-C3-C4 71°,0.69
3,C1-O2-C3-C4 79°,1.47
4,C1-O2-C3-C4 -64°,2.46
5,C1-O2-C3-C4 -30°,3.00